# Computed geometry and vibrations of CN[C@@]12CCC[C@@]1([C@@H](O)OCc1c[nH]cn1)O[C@@H](F)N2, C12H19FN4O3 (gas phase, Å, at the energy minimum)

39
C12H19FN4O3
O 1.126 -1.112 -1.908
C -1.191 3.779 -1.239
H 0.514 -3.374 0.301
N 1.746 -2.902 4.096
H 2.036 -2.562 -0.124
H -0.548 4.006 -2.100
H -0.673 4.097 -0.336
C 2.698 -2.018 3.693
C -0.447 1.456 -1.037
H -2.125 -1.063 0.341
C 0.031 1.501 0.402
C 1.019 -3.248 2.984
C -0.459 0.787 -3.218
C 0.042 -1.159 -1.031
C -0.962 0.025 -1.144
H -0.539 -2.039 -1.337
H -2.143 2.137 -1.935
F -1.173 1.717 -3.961
C -1.940 -0.042 0.016
H 1.606 -3.241 5.029
C 1.163 -2.521 0.526
N 0.396 1.450 -2.239
H -2.880 0.432 -0.247
H 3.410 -1.588 4.375
C -1.175 0.792 1.103
H 0.196 -3.937 3.025
H -2.089 4.384 -1.336
H -1.846 1.533 1.527
H 1.440 -0.196 -1.920
H 0.177 2.512 0.774
H 0.949 0.937 0.538
C 1.577 -2.548 1.950
O -1.380 -0.001 -2.523
H 0.658 2.367 -2.576
H 0.102 0.202 -3.940
N 2.629 -1.782 2.407
N -1.581 2.383 -1.131
H -0.814 0.146 1.898
O 0.451 -1.309 0.298

Frequencies (harmonic, cm-1): 20, 28, 43, 78, 89, 116, 121, 160, 173, 201, 234, 251, 279, 301, 313, 329, 333, 354, 382, 418, 441, 472, 512, 522, 542, 567, 618, 637, 655, 671, 684, 707, 741, 753, 772, 790, 810, 840, 845, 852, 874, 903, 934, 947, 969, 976, 1003, 1007, 1014, 1029, 1051, 1062, 1096, 1100, 1106, 1119, 1130, 1135, 1139, 1158, 1168, 1178, 1212, 1234, 1237, 1255, 1270, 1272, 1280, 1294, 1313, 1320, 1341, 1350, 1364, 1370, 1374, 1388, 1420, 1428, 1459, 1469, 1476, 1482, 1498, 1504, 1506, 1515, 1522, 1533, 1535, 1619, 2967, 2999, 3008, 3083, 3085, 3090, 3095, 3096, 3130, 3135, 3135, 3148, 3156, 3262, 3278, 3543, 3549, 3670, 3679
Zero-point energy: 859 kJ/mol
Entropy at 298.15 K (vibrations below 60 cm^-1 counted as 60): 562.7 J/(mol K)
Rotational constants (GHz): 0.799, 0.190, 0.175